## Proton affinities, computed (isolated molecules, 298.15 K, ±2 kJ/mol)

### O=C(OCCl)c1cccc(Cl)c1

ion formed                 atom  proton affinity (kJ/mol)
[OH+]=C(OCCl)c1cccc(Cl)c1  O     816

### O=C(OCCl)c1cccc(O)c1

ion formed                 atom  proton affinity (kJ/mol)
Oc1cccc(C(=[OH+])OCCl)c1   O     825
O=C(OCCl)c1cccc([OH2+])c1  O     727

### O=C(OCCl)c1cccc(S)c1

ion formed                 atom  proton affinity (kJ/mol)
[OH+]=C(OCCl)c1cccc(S)c1   O     826
O=C(OCCl)c1cccc([SH2+])c1  S     775

### O=C(OCCl)c1ccccc1

ion formed             atom  proton affinity (kJ/mol)
[OH+]=C(OCCl)c1ccccc1  O     829